## Geometry and vibrations, calculated (isolated molecules, Å, at the energy minimum)

### C=C[C@H](C)O/C=C/c1ccc(Cl)cc1, C12H13ClO

27
C=C[C@H](C)O/C=C/c1ccc(Cl)cc1 C12H13ClO
C 1.0835 2.6814 -0.4128
C -1.5384 -3.4772 1.4242
Cl -0.4139 -5.6707 2.5332
C 0.8695 -3.4885 1.5878
C -0.1728 -0.2380 0.0120
C -0.0921 2.3158 -1.2695
H 0.1959 3.8479 -2.7422
C -0.3565 -4.1008 1.8026
H 1.7808 -3.9894 1.8795
H -0.8472 4.3244 -1.3953
O -1.2029 1.9003 -0.4697
H 0.7712 0.0155 -0.4471
C -0.2683 -1.5701 0.6183
H 2.5708 1.7226 -1.5530
H 0.1789 1.4992 -1.9460
C -0.5855 3.5074 -2.0659
H 3.1655 2.6729 -0.0846
H 0.8562 3.2985 0.4496
C -1.1640 0.6621 0.0724
C 0.9037 -2.2319 0.9976
C 2.3384 2.3414 -0.6948
H -2.0850 0.4601 0.6023
H -2.4828 -3.9782 1.5778
C -1.4874 -2.2245 0.8290
H 1.8586 -1.7493 0.8354
H -1.4663 3.2332 -2.6428
H -2.4097 -1.7640 0.5021

Harmonic vibrations (cm^-1): 30, 42, 60, 77, 108, 150, 173, 230, 240, 262, 292, 321, 344, 388, 398, 415, 450, 520, 526, 580, 643, 686, 719, 734, 811, 836, 841, 854, 886, 920, 945, 959, 965, 979, 991, 1018, 1033, 1096, 1120, 1122, 1158, 1189, 1199, 1204, 1264, 1298, 1309, 1324, 1343, 1345, 1360, 1371, 1413, 1434, 1461, 1494, 1504, 1531, 1610, 1644, 1689, 1694, 3027, 3049, 3134, 3138, 3140, 3161, 3179, 3185, 3195, 3207, 3210, 3211, 3236
Zero-point energy: 136.8 kcal/mol
Entropy at 298.15 K (vibrations below 60 cm^-1 counted as 60): 496.2 J/(mol K)
Rotational constants (GHz): 1.977, 0.206, 0.189

### NC(=O)c1ncc(Cc2ccccc2)cn1, C12H11N3O

27
NC(=O)c1ncc(Cc2ccccc2)cn1 C12H11N3O
C 2.2744 -1.2013 2.3746
C -4.3147 0.3015 -1.0846
C 3.2568 -1.8863 1.6644
H 4.3364 -2.0149 -0.1853
C -1.2891 1.9312 0.1154
C 3.5737 -1.4896 0.3720
N -1.9576 -0.2514 -1.3390
H 0.0498 -0.6747 -1.5137
H 3.7709 -2.7215 2.1178
O -5.2054 0.9989 -0.6514
C 1.9275 0.2792 0.4937
C -2.8500 0.5995 -0.8193
C -0.2650 1.1313 -0.3767
C 1.6141 -0.1284 1.7915
C 1.1895 1.4359 -0.1353
N -4.5059 -0.8004 -1.8459
H -5.4454 -1.0755 -2.0596
C -0.6760 0.0202 -1.1075
H 2.0244 -1.5034 3.3817
H -1.0618 2.8125 0.7050
H 0.8466 0.3977 2.3455
H -3.7163 -1.3385 -2.1493
H 1.2601 2.3162 0.5057
H 3.1651 -0.1011 -1.2145
H 1.6674 1.6956 -1.0813
N -2.5807 1.6785 -0.0951
C 2.9110 -0.4112 -0.2088

Harmonic vibrations (cm^-1): 8, 20, 40, 46, 98, 168, 216, 254, 280, 299, 341, 386, 409, 410, 460, 474, 501, 582, 621, 628, 633, 657, 709, 716, 722, 775, 823, 848, 859, 860, 913, 939, 970, 988, 996, 1008, 1019, 1050, 1061, 1098, 1101, 1173, 1186, 1200, 1206, 1229, 1231, 1258, 1293, 1324, 1345, 1367, 1390, 1428, 1476, 1484, 1492, 1533, 1593, 1603, 1634, 1634, 1654, 1786, 3042, 3086, 3157, 3166, 3170, 3171, 3188, 3198, 3210, 3607, 3753
Zero-point energy: 133.3 kcal/mol
Entropy at 298.15 K (vibrations below 60 cm^-1 counted as 60): 488.3 J/(mol K)
Rotational constants (GHz): 1.411, 0.236, 0.228

### C=C(C)C[C@H](Br)c1ccc(C(F)(F)F)cc1, C12H12BrF3

28
C=C(C)C[C@H](Br)c1ccc(C(F)(F)F)cc1 C12H12BrF3
C -0.0640 -0.3474 -0.9473
C 0.4151 -1.1965 2.5349
H -2.0454 0.4523 -1.1140
C 1.2971 -0.0391 -0.9072
C -0.0595 -2.4589 0.4616
H -1.6276 -1.7875 -0.8727
H -2.1612 -1.1743 2.9295
H 1.4750 -1.2735 2.3346
F 1.5650 4.0302 -2.4902
H 1.0265 -2.5445 0.4329
H 2.0261 -0.8338 -0.8260
H -0.4679 -3.4718 0.4637
Br 0.0358 -2.8176 -2.3595
C 1.7217 1.2764 -0.9848
F 0.3185 4.5914 -0.8293
H 2.7754 1.5129 -0.9490
C 1.2519 3.7192 -1.2236
C -0.4863 -1.7260 1.7063
C -0.5435 -1.7600 -0.8077
C 0.7836 2.3000 -1.1015
H -2.4467 -0.9997 1.2002
C -0.9889 0.6832 -1.0754
C -0.5713 2.0078 -1.1519
C -1.9614 -1.6189 1.9575
H -2.4346 -2.6017 1.9202
H -1.2945 2.8043 -1.2440
F 2.3470 3.9465 -0.4892
H 0.1138 -0.6734 3.4319

Harmonic vibrations (cm^-1): 9, 24, 33, 54, 76, 104, 126, 138, 187, 202, 224, 252, 303, 381, 396, 406, 411, 426, 454, 516, 535, 584, 605, 616, 643, 691, 727, 756, 771, 819, 841, 852, 862, 922, 961, 976, 991, 992, 1028, 1037, 1068, 1071, 1092, 1129, 1178, 1188, 1202, 1206, 1213, 1235, 1305, 1331, 1339, 1343, 1359, 1382, 1416, 1451, 1454, 1482, 1494, 1501, 1558, 1631, 1669, 1706, 3027, 3044, 3085, 3099, 3121, 3131, 3144, 3180, 3188, 3209, 3214, 3233
Zero-point energy: 133.8 kcal/mol
Entropy at 298.15 K (vibrations below 60 cm^-1 counted as 60): 539.8 J/(mol K)
Rotational constants (GHz): 0.603, 0.205, 0.172

### CC(=O)N1CCC(Br)CC1, C7H12BrNO

22
CC(=O)N1CCC(Br)CC1 C7H12BrNO
C 0.5366 0.8828 -1.8304
H 0.6862 -1.1762 -1.3412
H -1.4712 -1.3964 -0.1718
H 0.0554 -2.4831 2.7944
Br -0.7944 2.1145 -2.5998
H 0.0190 -2.6547 1.0337
H -0.7179 2.1369 0.3566
C -1.0750 -0.4103 -0.3888
C 0.1190 1.4746 0.5835
C 0.1196 -0.6346 1.7860
C -0.1149 -0.4674 -1.5731
H -0.6270 -0.8191 -2.4679
H -1.4342 -2.1408 1.8912
H 1.2844 0.8120 -2.6141
H -1.9178 0.2399 -0.6311
C 1.1223 1.4844 -0.5626
H 1.4806 2.4948 -0.7539
N -0.4009 0.1296 0.7787
H 1.9815 0.8715 -0.2742
C -0.3480 -2.0696 1.8770
H 0.5859 1.7910 1.5100
O 0.9109 -0.1798 2.5976

Harmonic vibrations (cm^-1): 35, 98, 114, 118, 197, 286, 306, 355, 412, 422, 453, 496, 537, 594, 603, 700, 727, 816, 856, 909, 959, 999, 1012, 1038, 1055, 1059, 1105, 1112, 1189, 1212, 1220, 1270, 1292, 1311, 1354, 1367, 1389, 1391, 1396, 1412, 1469, 1472, 1481, 1484, 1494, 1499, 1519, 1722, 3023, 3031, 3050, 3055, 3059, 3101, 3105, 3122, 3123, 3152, 3157, 3172
Zero-point energy: 117.9 kcal/mol
Entropy at 298.15 K (vibrations below 60 cm^-1 counted as 60): 418.6 J/(mol K)
Rotational constants (GHz): 2.464, 0.475, 0.440

### N#Cc1ccc(C[C@H](CN)C2CCC2)cc1, C14H18N2

34
N#Cc1ccc(C[C@H](CN)C2CCC2)cc1 C14H18N2
H 0.7625 1.1659 -1.9142
H -1.2847 0.9716 0.3235
C 1.0908 -3.0131 2.0270
H -3.6296 1.4939 -0.4229
C 2.0045 2.5496 -0.0513
H -0.5747 -0.9315 -1.9453
C 1.7927 -3.7608 3.0291
C 0.8908 -2.2402 -0.2418
C 0.4051 1.3817 -0.9018
C -0.0814 -2.3289 2.3587
H -1.7829 1.1667 -2.6607
N 2.3602 -4.3628 3.8401
H 2.2391 0.2931 -0.1033
C -1.0040 -0.7328 -0.9597
H -0.0670 3.1979 0.2092
C 1.5737 -2.9727 0.7193
H -3.9969 1.4033 -1.9985
H 1.2702 -2.2072 -1.2545
C -0.9755 0.7807 -0.7131
H 1.1170 0.9215 1.1132
H 0.5224 3.5965 -1.4170
H 2.7590 2.6313 -0.8322
H -1.8257 2.5537 -1.5796
C 0.6012 2.8866 -0.5962
C -1.9817 1.4710 -1.6302
C -0.2734 -1.5413 0.0742
N -3.3487 1.0706 -1.2982
H 2.3489 3.0817 0.8321
H -0.4570 -2.3740 3.3707
H 2.4760 -3.5099 0.4655
H -2.0494 -1.0433 -0.9929
H -1.6639 -1.0837 1.6454
C -0.7519 -1.6053 1.3858
C 1.5345 1.0903 0.1195

Harmonic vibrations (cm^-1): 23, 43, 51, 82, 102, 116, 144, 163, 173, 205, 227, 263, 319, 353, 375, 409, 421, 426, 495, 518, 549, 566, 636, 656, 711, 750, 775, 786, 827, 840, 854, 857, 904, 925, 936, 942, 958, 974, 986, 990, 1004, 1040, 1050, 1091, 1096, 1109, 1138, 1155, 1177, 1197, 1209, 1218, 1221, 1238, 1258, 1262, 1265, 1280, 1289, 1308, 1314, 1328, 1337, 1348, 1378, 1404, 1425, 1444, 1480, 1490, 1498, 1515, 1516, 1547, 1610, 1659, 1660, 2279, 2983, 3000, 3019, 3031, 3045, 3056, 3058, 3067, 3088, 3109, 3120, 3132, 3178, 3180, 3206, 3207, 3504, 3591
Zero-point energy: 184.0 kcal/mol
Entropy at 298.15 K (vibrations below 60 cm^-1 counted as 60): 523.7 J/(mol K)
Rotational constants (GHz): 0.896, 0.284, 0.240

### CC(=O)Nc1c(O)cc(F)c([C@H](C)B(O)O)c1C#N, C11H12BFN2O4

31
CC(=O)Nc1c(O)cc(F)c([C@H](C)B(O)O)c1C#N C11H12BFN2O4
H 3.0318 -1.6936 -0.8772
H -2.6802 -1.4928 2.2273
C 2.9540 -0.6932 -1.3003
O 2.5036 1.6714 -3.1320
H 3.3485 1.3617 -2.8064
H 3.0700 0.0262 -0.4897
C 0.6920 1.2595 0.0808
H -1.8071 -3.3227 -0.5314
H 0.2112 2.1349 -3.5659
C -1.9976 1.8057 3.7615
H -1.1995 1.6494 1.4149
H -2.9545 1.7788 4.2749
F 0.1095 -2.9135 -2.1834
C -1.2944 -2.3818 -0.4023
N -1.4375 0.7067 1.6791
C -1.7182 -1.5119 0.6007
O 0.1984 1.2945 -3.1020
C 1.6135 -0.5113 -2.0287
C -0.2473 -2.0375 -1.2301
H 3.7931 -0.5701 -1.9876
H -1.9307 2.7048 3.1545
O -2.0842 -0.5577 3.4553
O -2.7877 -1.8734 1.3276
H 1.5850 -1.2423 -2.8428
C 0.4548 -0.8451 -1.1261
H -1.2127 1.8258 4.5151
N 1.2028 2.2863 0.2528
C -1.8493 0.5401 2.9633
B 1.4506 0.8902 -2.7613
C -1.0454 -0.2935 0.7587
C 0.0275 0.0040 -0.0993

Harmonic vibrations (cm^-1): 23, 41, 46, 52, 73, 78, 98, 109, 124, 168, 192, 218, 226, 246, 279, 291, 317, 326, 364, 381, 415, 435, 482, 485, 489, 506, 514, 551, 566, 593, 604, 611, 634, 641, 672, 698, 757, 788, 803, 816, 880, 890, 963, 1005, 1013, 1026, 1032, 1034, 1060, 1063, 1112, 1156, 1192, 1224, 1264, 1292, 1319, 1333, 1386, 1387, 1397, 1413, 1416, 1431, 1477, 1495, 1500, 1508, 1517, 1526, 1575, 1638, 1656, 1731, 2267, 3028, 3036, 3062, 3099, 3117, 3144, 3160, 3224, 3372, 3600, 3850, 3892
Zero-point energy: 145.1 kcal/mol
Entropy at 298.15 K (vibrations below 60 cm^-1 counted as 60): 590.8 J/(mol K)
Rotational constants (GHz): 0.584, 0.269, 0.207